**Calculated dissociation curves (isolated molecules, molecules kept rigid in the shapes that they have in contact, zero with the same shapes far apart, from a machine-learned potential, ±0.4 kJ/mol)**

**N#CCC[SiH3] and OC=O, N···H**

{"distance_angstrom": 1.54, "interaction_energy_kj_per_mol": -17}
{"distance_angstrom": 1.74, "interaction_energy_kj_per_mol": -38}
{"distance_angstrom": 1.94, "interaction_energy_kj_per_mol": -42}
{"distance_angstrom": 2.14, "interaction_energy_kj_per_mol": -40}
{"distance_angstrom": 2.34, "interaction_energy_kj_per_mol": -35}
{"distance_angstrom": 2.64, "interaction_energy_kj_per_mol": -27}
{"distance_angstrom": 2.94, "interaction_energy_kj_per_mol": -21}
{"distance_angstrom": 3.44, "interaction_energy_kj_per_mol": -13}
{"distance_angstrom": 3.94, "interaction_energy_kj_per_mol": -9}
{"distance_angstrom": 4.94, "interaction_energy_kj_per_mol": -4}
{"distance_angstrom": 5.94, "interaction_energy_kj_per_mol": -2}
{"distance_angstrom": 7.94, "interaction_energy_kj_per_mol": -1}

**Br (hydrogen bromide) and c1cnc[nH]1, H···N**

{"distance_angstrom": 1.27, "interaction_energy_kj_per_mol": -18}
{"distance_angstrom": 1.47, "interaction_energy_kj_per_mol": -40}
{"distance_angstrom": 1.67, "interaction_energy_kj_per_mol": -44}
{"distance_angstrom": 1.87, "interaction_energy_kj_per_mol": -42}
{"distance_angstrom": 2.07, "interaction_energy_kj_per_mol": -36}
{"distance_angstrom": 2.37, "interaction_energy_kj_per_mol": -28}
{"distance_angstrom": 2.67, "interaction_energy_kj_per_mol": -21}
{"distance_angstrom": 3.17, "interaction_energy_kj_per_mol": -13}
{"distance_angstrom": 3.67, "interaction_energy_kj_per_mol": -8}
{"distance_angstrom": 4.67, "interaction_energy_kj_per_mol": -4}
{"distance_angstrom": 5.67, "interaction_energy_kj_per_mol": -2}
{"distance_angstrom": 7.67, "interaction_energy_kj_per_mol": -1}

**C/N=C(/[SiH3])CO and NC=O (formamide), H···O**

{"distance_angstrom": 1.50, "interaction_energy_kj_per_mol": -23}
{"distance_angstrom": 1.70, "interaction_energy_kj_per_mol": -52}
{"distance_angstrom": 1.90, "interaction_energy_kj_per_mol": -58}
{"distance_angstrom": 2.10, "interaction_energy_kj_per_mol": -55}
{"distance_angstrom": 2.30, "interaction_energy_kj_per_mol": -48}
{"distance_angstrom": 2.60, "interaction_energy_kj_per_mol": -38}
{"distance_angstrom": 2.90, "interaction_energy_kj_per_mol": -29}
{"distance_angstrom": 3.40, "interaction_energy_kj_per_mol": -18}
{"distance_angstrom": 3.90, "interaction_energy_kj_per_mol": -12}
{"distance_angstrom": 4.90, "interaction_energy_kj_per_mol": -5}
{"distance_angstrom": 5.90, "interaction_energy_kj_per_mol": -3}
{"distance_angstrom": 7.90, "interaction_energy_kj_per_mol": -1}

**C[SiH2]C and Fc1ccccc1 (fluorobenzene), Si···C**

{"distance_angstrom": 3.55, "interaction_energy_kj_per_mol": -5}
{"distance_angstrom": 3.75, "interaction_energy_kj_per_mol": -11}
{"distance_angstrom": 3.95, "interaction_energy_kj_per_mol": -12}
{"distance_angstrom": 4.15, "interaction_energy_kj_per_mol": -11}
{"distance_angstrom": 4.35, "interaction_energy_kj_per_mol": -10}
{"distance_angstrom": 4.65, "interaction_energy_kj_per_mol": -7}
{"distance_angstrom": 4.95, "interaction_energy_kj_per_mol": -5}
{"distance_angstrom": 5.45, "interaction_energy_kj_per_mol": -3}
{"distance_angstrom": 5.95, "interaction_energy_kj_per_mol": -2}
{"distance_angstrom": 6.95, "interaction_energy_kj_per_mol": -1}
{"distance_angstrom": 7.95, "interaction_energy_kj_per_mol": 0}
{"distance_angstrom": 9.95, "interaction_energy_kj_per_mol": 0}